Conformers, computed (gas phase, atoms numbered as in the SMILES, hydrogens last, from a machine-learned potential, ±0.1 kcal/mol):

**CC[C@@H](Oc1ccccc1)c1ccccc1**

conformer  shape                                                                      energy above the lowest (kcal/mol)
1          C1-C2-C3-O4 62°; C2-C3-O4-C5 -165°; C3-O4-C5-C6 177°; C2-C3-C11-C12 88°    0.00
2          C1-C2-C3-O4 175°; C2-C3-O4-C5 -166°; C3-O4-C5-C6 -1°; C2-C3-C11-C12 97°    0.31
3          C1-C2-C3-O4 -59°; C2-C3-O4-C5 -74°; C3-O4-C5-C6 171°; C2-C3-C11-C12 74°    2.16
4          C1-C2-C3-O4 63°; C2-C3-O4-C5 -168°; C3-O4-C5-C6 -127°; C2-C3-C11-C12 -78°  2.20

**N[C@@H]1C[C@@H]1/C=C/c1ccc(Cl)cc1**

conformer  shape                                                  energy above the lowest (kcal/mol)
1          H14-N1-C2-C3 -84°; C3-C4-C5-C6 143°; C5-C6-C7-C8 176°  0.00
2          H14-N1-C2-C3 -69°; C3-C4-C5-C6 14°; C5-C6-C7-C8 11°    2.70
3          H14-N1-C2-C3 -76°; C3-C4-C5-C6 -124°; C5-C6-C7-C8 17°  3.71